Geometry and vibrations, computed (isolated molecules, Å, at the energy minimum)

**O=C(/C=C/CCO)CBr, C6H9BrO2**

Harmonic vibrations (cm^-1): 17, 50, 79, 97, 135, 170, 219, 299, 346, 378, 415, 473, 549, 635, 725, 835, 866, 880, 920, 940, 1009, 1024, 1088, 1090, 1137, 1198, 1215, 1228, 1248, 1315, 1345, 1374, 1386, 1426, 1465, 1482, 1519, 1687, 1752, 3013, 3042, 3100, 3102, 3113, 3150, 3173, 3192, 3814
Zero-point energy: 375.1 kJ/mol
Entropy at 298.15 K (vibrations below 60 cm^-1 counted as 60): 436.8 J/(mol K)
Rotational constants (GHz): 1.662, 0.511, 0.418

18
O=C(/C=C/CCO)CBr C6H9BrO2
H 0.5711 -1.0824 -0.7924
H -1.7752 0.7556 -0.8869
C 0.3086 -1.5184 1.3565
O -1.6689 1.4591 -1.5325
H -1.0358 2.8632 -0.1412
C 0.6482 1.6730 -0.7906
O 0.2354 -1.1144 2.4980
H 0.9641 1.1677 -1.7032
H 0.1119 -3.5519 2.0025
C 0.2469 -3.0040 1.0785
H 0.4155 1.0999 1.3382
C 0.4816 -0.6260 0.1860
H 1.1238 -3.3465 0.5357
C 0.5293 0.7019 0.3341
Br -1.2796 -3.3883 -0.0611
C -0.6921 2.3601 -1.0508
H -0.5726 3.1133 -1.8262
H 1.3878 2.4381 -0.5445

**O=C(/C=C\CCO)CBr, C6H9BrO2**

Harmonic vibrations (cm^-1): 29, 52, 101, 130, 146, 209, 251, 331, 376, 435, 485, 495, 587, 669, 733, 808, 822, 873, 905, 948, 1005, 1016, 1091, 1110, 1118, 1202, 1225, 1246, 1272, 1277, 1357, 1386, 1446, 1461, 1466, 1493, 1528, 1671, 1731, 3012, 3051, 3073, 3102, 3111, 3151, 3179, 3192, 3750
Zero-point energy: 377.5 kJ/mol
Entropy at 298.15 K (vibrations below 60 cm^-1 counted as 60): 423.8 J/(mol K)
Rotational constants (GHz): 2.991, 0.451, 0.419

18
O=C(/C=C\CCO)CBr C6H9BrO2
O 2.2077 0.8663 0.6023
H 2.1268 2.1178 -0.9763
C 1.5692 1.9364 -0.0569
H -0.5052 -1.5927 -1.5490
H 1.6134 2.8492 0.5450
Br -3.1724 -2.2126 0.1742
C -0.0625 0.4285 -1.2255
C -0.3567 -0.8130 -0.8128
H -0.4456 1.5362 0.5605
O -0.0926 -0.6158 1.5506
H 1.5540 0.4392 1.1680
C 0.1013 1.6450 -0.3748
H -0.9545 -3.3101 0.2802
C -0.5560 -1.2104 0.5924
C -1.3629 -2.4666 0.8301
H 0.0652 0.5712 -2.2930
H -1.4235 -2.6765 1.8906
H -0.3054 2.5077 -0.9056

**O=[N+]([O-])C#C[C@@H](O)CONc1nc(OC(F)(F)F)n[nH]1, C7H6F3N5O5**

Harmonic vibrations (cm^-1): 16, 22, 33, 48, 54, 60, 95, 104, 113, 137, 160, 189, 224, 233, 251, 260, 302, 346, 364, 380, 425, 457, 492, 528, 554, 578, 588, 608, 628, 634, 703, 719, 736, 743, 766, 813, 818, 890, 937, 976, 1000, 1047, 1062, 1082, 1089, 1141, 1143, 1178, 1245, 1252, 1258, 1287, 1293, 1327, 1371, 1374, 1386, 1397, 1416, 1449, 1497, 1527, 1579, 1602, 1626, 2312, 3054, 3067, 3143, 3494, 3626, 3844
Zero-point energy: 431.6 kJ/mol
Entropy at 298.15 K (vibrations below 60 cm^-1 counted as 60): 596.5 J/(mol K)
Rotational constants (GHz): 0.530, 0.169, 0.137

26
O=[N+]([O-])C#C[C@@H](O)CONc1nc(OC(F)(F)F)n[nH]1 C7H6F3N5O5
O -3.9750 -0.6091 -0.8003
O 1.6572 -2.5854 -0.9180
F -3.9129 -2.2044 -2.3594
O 1.1012 1.7776 -0.6229
C 2.4811 -1.2244 0.6278
O 3.2959 1.7679 2.2543
N 2.4663 -2.4710 -0.0011
N -2.3173 0.9521 -0.3746
C -1.0021 0.8724 -0.3941
N -1.6794 -1.1495 -0.9589
C -4.3382 -1.8736 -1.1500
N -0.1744 1.9256 -0.0099
H 3.3317 1.3129 3.0982
H 0.3373 -0.7141 -0.8826
C -2.6543 -0.3092 -0.7211
C 2.0923 2.1990 0.2966
F -5.6584 -1.8946 -1.1474
N -0.5904 -0.3519 -0.7324
F -3.9002 -2.7799 -0.2893
H 1.8985 3.2124 0.6482
O 3.2378 -3.3257 0.3962
C 2.2030 1.2780 1.5101
H 1.2696 1.3274 2.0756
H 3.0268 2.1800 -0.2596
C 2.3829 -0.1069 1.0603
H -0.5789 2.7944 -0.3458

**C[Si](C)(C)CS(=O)(=O)[C@@]1(Cl)CCS[C@H]1NC(=O)c1cnns1, C11H18ClN3O3S3Si**

Harmonic vibrations (cm^-1): 25, 29, 34, 42, 53, 69, 71, 93, 116, 130, 155, 160, 167, 168, 175, 183, 186, 190, 195, 208, 223, 224, 237, 260, 281, 287, 319, 338, 364, 405, 419, 469, 504, 510, 529, 546, 582, 615, 622, 641, 680, 686, 688, 696, 705, 711, 722, 729, 748, 777, 779, 803, 818, 837, 872, 875, 879, 882, 887, 894, 918, 978, 1005, 1024, 1074, 1110, 1116, 1129, 1157, 1162, 1168, 1185, 1222, 1230, 1264, 1290, 1294, 1299, 1302, 1311, 1312, 1342, 1362, 1372, 1429, 1453, 1458, 1462, 1466, 1471, 1478, 1485, 1498, 1507, 1555, 1720, 3028, 3028, 3031, 3047, 3056, 3086, 3109, 3111, 3114, 3115, 3123, 3125, 3129, 3131, 3132, 3146, 3237, 3635
Zero-point energy: 774.5 kJ/mol
Entropy at 298.15 K (vibrations below 60 cm^-1 counted as 60): 709.8 J/(mol K)
Rotational constants (GHz): 0.237, 0.181, 0.123

40
C[Si](C)(C)CS(=O)(=O)[C@@]1(Cl)CCS[C@H]1NC(=O)c1cnns1 C11H18ClN3O3S3Si
O 1.3059 1.1121 -1.9402
H 3.9279 -2.9629 1.7172
H 0.7397 1.3694 0.2005
Cl 2.8963 -0.3620 2.1726
C 2.3872 -0.9793 -0.3982
S 3.6848 -2.2545 -0.5724
H 3.2285 -4.2389 0.7003
C 0.1815 1.1606 1.1171
S -0.4815 0.5601 -4.4497
H -2.2004 4.3184 1.1950
C 0.9226 -0.0343 -2.1148
H -0.5371 4.1892 0.6283
H -2.3062 0.6640 -1.0150
C -1.1481 -1.3109 -2.9679
H -1.2751 -2.0152 -2.1609
H 2.8240 0.0126 -0.4788
C 1.8125 -1.1932 1.0269
O -0.7134 -1.1558 0.3179
Si -1.5540 1.9531 0.9503
C -0.1675 -0.3557 -3.0657
H 1.0626 -2.0203 -1.6683
N 1.4324 -1.1081 -1.4647
H 0.7157 1.5674 1.9747
C 1.8229 -2.6916 1.2984
C -1.2707 3.7594 1.3116
N -2.0621 -1.2754 -3.9773
H 1.0690 -3.1526 0.6567
H -3.6852 1.7158 2.1469
O -0.1627 -0.8671 2.7086
N -1.8371 -0.3465 -4.8428
H -3.0822 2.2496 -0.9565
H -1.4109 2.1068 -1.5101
C -2.1417 1.7194 -0.7980
C -2.7261 1.1959 2.1784
H -0.9157 3.9120 2.3314
C 3.2144 -3.1760 0.9256
S 0.1180 -0.5682 1.3370
H 1.5704 -2.9000 2.3356
H -2.9024 0.1434 1.9561
H -2.3362 1.2593 3.1943

**CC(C)CCC(C)(C)C, C9H20**

Harmonic vibrations (cm^-1): 17, 75, 116, 131, 224, 235, 244, 254, 274, 280, 297, 334, 367, 399, 402, 424, 476, 496, 759, 768, 844, 928, 932, 940, 950, 952, 959, 972, 982, 1039, 1048, 1085, 1127, 1152, 1203, 1230, 1241, 1290, 1292, 1308, 1349, 1365, 1378, 1400, 1401, 1405, 1406, 1422, 1428, 1479, 1486, 1491, 1493, 1495, 1497, 1504, 1510, 1514, 1514, 1518, 1525, 3003, 3007, 3019, 3021, 3023, 3024, 3028, 3028, 3047, 3071, 3095, 3095, 3095, 3099, 3101, 3101, 3107, 3108, 3111, 3117
Zero-point energy: 717.3 kJ/mol
Entropy at 298.15 K (vibrations below 60 cm^-1 counted as 60): 441.5 J/(mol K)
Rotational constants (GHz): 2.847, 0.739, 0.692

29
CC(C)CCC(C)(C)C C9H20
C 2.5961 0.8942 1.9782
H -1.0664 -1.7218 -2.6454
H -2.2182 0.1400 1.0666
H -1.8806 -0.1548 -2.6644
C 1.9581 0.8348 0.5959
H -3.4208 -0.5161 -0.0403
H -0.4759 -2.8238 -0.4179
C -2.4498 -0.0213 0.0141
H -1.0560 -2.1066 1.0888
C -1.3818 -0.8679 -0.6754
C 1.8677 2.2351 0.0004
H 3.5828 1.3562 1.9394
C -1.7983 -1.1007 -2.1266
H 1.2051 2.8592 0.6041
C -1.2693 -2.2198 0.0263
H -2.5415 0.9539 -0.4674
H -2.7652 -1.6036 -2.1770
H 1.9776 1.4847 2.6572
H -2.2050 -2.7732 -0.0665
H -0.0730 0.7857 1.2725
H 1.4848 2.2256 -1.0187
H -0.1680 0.8024 -1.2299
C -0.0315 -0.1353 -0.6844
H 2.7046 -0.1024 2.4063
C 0.5916 0.1530 0.6758
H 2.8483 2.7111 -0.0177
H 0.6765 -0.7323 -1.2702
H 2.5989 0.2262 -0.0512
H 0.7094 -0.7827 1.2274